Reaction energies, computed (isolated molecules, 298.15 K, from a machine-learned potential, ±0.6 kcal/mol)

reaction	type	reaction enthalpy (kcal/mol)
CS(=O)(=O)c1cccc(CC2CO2)c1 + methane (C) -> methyloxirane (CC1CO1) + Cc1cccc(S(C)(=O)=O)c1	exchange of groups with methane	2.6
C#CC1CC(F)OC1=O + methane (C) -> acetylene (C#C) + CC1CC(F)OC1=O	exchange of groups with methane	2.6
COC(CC(C)C)OC + methane (C) -> CCC(C)C + COCOC	exchange of groups with methane	7.1